Conformers, computed (gas phase, atoms numbered as in the SMILES, hydrogens last, from a machine-learned potential, ±0.1 kcal/mol)

C1C[C@@H]2CC[C@@H]2[C@H]2C[C@@H]2CN1:

| conformer | shape | ΔE (kcal/mol) |
| --- | --- | --- |
| 1 | differs in other angles | 0.00 |
| 2 | differs in other angles | 1.02 |
| 3 | differs in other angles | 4.92 |

C1C[C@@H]2CC[C@@H]2[C@H]2C[C@H]2CN1:

| conformer | shape | ΔE (kcal/mol) |
| --- | --- | --- |
| 1 | differs in other angles | 0.00 |
| 2 | differs in other angles | 2.42 |
| 3 | differs in other angles | 4.55 |
| 4 | differs in other angles | 5.79 |